Enthalpies of isomers, calculated (gas phase, 298.15 K)

C8H12OS (±1.9 kJ/mol)

isomer                   ΔH relative to the lowest isomer listed (kJ/mol)
C=CCCC(=O)SCC=C          0
C=CC/C=C/C(=O)CSC        19
C=CCC(=O)/C=C/CSC        20
C=CCSC(=O)CC1CC1         26
C#CCCC(=O)SCCC           39
O=C(/C=C/CS)CC1CC1       41
O=C(/C=C/CC1CC1)CS       42
C=CCC(=S)OCC1CC1         80
CC#CCOC(=S)CCC           92
C#CCCC(=S)OCCC           93
C=CC/C=C\O[C@@H](S)C=C   118
C=C[C@@H](S)O/C=C\C1CC1  141

C13H16O2S (±1.1 kJ/mol)

isomer                      ΔH relative to the lowest isomer listed (kJ/mol)
C=C(CO/C=C\c1ccc(OC)cc1)SC  0
C=C(CO/C=C/c1ccc(OC)cc1)SC  3

C12H15NO2 (±1 kJ/mol)

isomer                              ΔH relative to the lowest isomer listed (kJ/mol)
CC(=O)N[C@@H]1CO[C@H](c2ccccc2)C1   0
CC(=O)N[C@@H]1CO[C@@H](c2ccccc2)C1  4

C12H13BrN4O3S2 (±1.3 kJ/mol)

isomer                                           ΔH relative to the lowest isomer listed (kJ/mol)
CS(=O)(=O)[C@@H]1C[C@H]1NCc1ccc(Br)cc1Oc1nnns1   0
CS(=O)(=O)[C@@H]1C[C@@H]1NCc1ccc(Br)cc1Oc1nnns1  14

C10H11NO4 (±3 kJ/mol)

isomer                                  ΔH relative to the lowest isomer listed (kJ/mol)
NC(=O)COC(=O)[C@@H](O)c1ccccc1          0
CC(=O)Oc1cccc(C(=O)NCO)c1               1
CC(=O)NCc1cccc(C(=O)OO)c1               216
CCOC(=O)Cc1ccc([N+](=O)[O-])cc1         288
O=[N+]([O-])c1ccc(C/C(O)=C/CO)cc1       372
CO/C=C(\O)Cc1ccc([N+](=O)[O-])cc1       417
CO/C=C/[C@@H](O)c1ccc([N+](=O)[O-])cc1  429
COc1ccc([C@@H](O)/C=C/[N+](=O)[O-])cc1  434

C9H13NO2 (±2 kJ/mol)

isomer                         ΔH relative to the lowest isomer listed (kJ/mol)
CO[C@@](N)(O)Cc1ccccc1         0
C=C(C)[C@@](O)(C#N)CCC(C)=O    75
C=CCC[C@@](O)(C#N)CC(C)=O      85
CC(=O)CC[C@@](O)(C#N)C1CC1     103
N#C[C@@](O)(C[C@H]1CO1)C1CCC1  221

C9H10F2 (±2 kJ/mol)

isomer                  ΔH relative to the lowest isomer listed (kJ/mol)
C[C@@H](c1ccccc1)C(F)F  0
CCc1cccc(C(F)F)c1       6
CCc1ccccc1C(F)F         9
FC[C@@H](F)Cc1ccccc1    33
FCCc1cccc(CF)c1         44

C12H25NO (±1 kJ/mol)

isomer                             ΔH relative to the lowest isomer listed (kJ/mol)
COC(C)(C)[C@H]1CC[C@H](N(C)C)CC1   0
COC(C)(C)[C@H]1CC[C@@H](N(C)C)CC1  0